**Effects of one substituent, calculated (gas phase, 298.15 K, ±2 kJ/mol)**

Bond dissociation enthalpy

substituent	molecule	product	bond dissociation enthalpy (kJ/mol)
trifluoromethoxy	CCOCOC(F)(F)F	CCO[CH]OC(F)(F)F + [H]	413
methylsulfonyl	CCOCS(C)(=O)=O	CCO[CH]S(C)(=O)=O + [H]	403
acetyl	CCOCC(C)=O	CCO[CH]C(C)=O + [H]	352
fluoro	CCOCF	CCO[CH]F + [H]	414
mercapto	CCOCS	CCO[CH]S + [H]	394
methylthio	CCOCSC	CCO[CH]SC + [H]	390
carbamoyl	CCOCC(N)=O	CCO[CH]C(N)=O + [H]	372
hydroxy	CCOCO	CCO[CH]O + [H]	402
propargyl	C#CCCOCC	C#CC[CH]OCC + [H]	402
methoxycarbonyl	CCOCC(=O)OC	CCO[CH]C(=O)OC + [H]	368
ethyl	CCCOCC	CC[CH]OCC + [H]	399
phenyl	CCOCc1ccccc1	CCO[CH]c1ccccc1 + [H]	348
cyclopropyl	CCOCC1CC1	CCO[CH]C1CC1 + [H]	391
methyl	CCOCC	C[CH]OCC + [H]	397
isopropyl	CCOCC(C)C	CCO[CH]C(C)C + [H]	399
cyano	CCOCC#N	CCO[CH]C#N + [H]	363
dimethylamino	CCOCN(C)C	CCO[CH]N(C)C + [H]	395
chloro	CCOCCl	CCO[CH]Cl + [H]	403
bromo	CCOCBr	CCO[CH]Br + [H]	405
benzyl	CCOCCc1ccccc1	CCO[CH]Cc1ccccc1 + [H]	398
4-(trifluoromethyl)phenyl	CCOCc1ccc(C(F)(F)F)cc1	CCO[CH]c1ccc(C(F)(F)F)cc1 + [H]	344
acetamido	CCOCNC(C)=O	CCO[CH]NC(C)=O + [H]	396
acetoxy	CCOCOC(C)=O	CCO[CH]OC(C)=O + [H]	411
formyl	CCOCC=O	CCO[CH]C=O + [H]	346
H	CCOC	[CH2]OCC + [H]	402
nitro	CCOC[N+](=O)[O-]	CCO[CH][N+](=O)[O-] + [H]	392
hydroxymethyl	CCOCCO	CCO[CH]CO + [H]	401
carboxy	CCOCC(=O)O	CCO[CH]C(=O)O + [H]	365
ethynyl	C#CCOCC	C#C[CH]OCC + [H]	357
vinyl	C=CCOCC	C=C[CH]OCC + [H]	337
methoxy	CCOCOC	CCO[CH]OC + [H]	406
tert-butyl	CCOCC(C)(C)C	CCO[CH]C(C)(C)C + [H]	401
trifluoromethyl	CCOCC(F)(F)F	CCO[CH]C(F)(F)F + [H]	401
amino	CCOCN	CCO[CH]N + [H]	401
aminomethyl	CCOCCN	CCO[CH]CN + [H]	400

substituent	molecule	product	bond dissociation enthalpy (kJ/mol)
methyl	C#CC(O)CC	C#CC(O)[CH]C + [H]	419
4-(trifluoromethyl)phenyl	C#CC(O)Cc1ccc(C(F)(F)F)cc1	C#CC(O)[CH]c1ccc(C(F)(F)F)cc1 + [H]	386
H	C#CC(C)O	C#CC([CH2])O + [H]	433
acetyl	C#CC(O)CC(C)=O	C#CC(O)[CH]C(C)=O + [H]	398
carboxy	C#CC(O)CC(=O)O	C#CC(O)[CH]C(=O)O + [H]	407
cyanomethyl	C#CC(O)CCC#N	C#CC(O)[CH]CC#N + [H]	431
difluoromethyl	C#CC(O)CC(F)F	C#CC(O)[CH]C(F)F + [H]	434
methoxymethyl	C#CC(O)CCOC	C#CC(O)[CH]COC + [H]	426
formyl	C#CC(O)CC=O	C#CC(O)[CH]C=O + [H]	393

Proton affinity

substituent	molecule	product	proton affinity (kJ/mol)
methylsulfonyl	CC#CCSSCS(C)(=O)=O	CC#CCS[SH+]CS(C)(=O)=O	811
methyl	CC#CCSSCC	CC#CCS[SH+]CC	829
nitro	CC#CCSSC[N+](=O)[O-]	CC#CCS[SH+]C[N+](=O)[O-]	762
4-chlorophenyl	CC#CCSSCc1ccc(Cl)cc1	CC#CCS[SH+]Cc1ccc(Cl)cc1	826
H	CC#CCSSC	CC#CCS[SH+]C	829
bromo	CC#CCSSCBr	CC#CCS[SH+]CBr	807